Effects of one substituent, calculated (gas phase, 298.15 K, from a machine-learned potential, ±0.5 kcal/mol)

Bond dissociation enthalpy

substituent	molecule	product	bond dissociation enthalpy (kcal/mol)
acetyl	CC(=O)CC(=O)N(C)CN(C)C	CC(=O)CC(=O)[N]CN(C)C + [CH3]	88.9
amino	CN(C)CN(C)C(=O)CN	CN(C)C[N]C(=O)CN + [CH3]	88.3
methoxy	COCC(=O)N(C)CN(C)C	COCC(=O)[N]CN(C)C + [CH3]	89.1
methylsulfonyl	CN(C)CN(C)C(=O)CS(C)(=O)=O	CN(C)C[N]C(=O)CS(C)(=O)=O + [CH3]	90.6
ethyl	CCCC(=O)N(C)CN(C)C	CCCC(=O)[N]CN(C)C + [CH3]	88.4
dimethylamino	CN(C)CC(=O)N(C)CN(C)C	CN(C)C[N]C(=O)CN(C)C + [CH3]	88.8
phenyl	CN(C)CN(C)C(=O)Cc1ccccc1	CN(C)C[N]C(=O)Cc1ccccc1 + [CH3]	88.2
fluoro	CN(C)CN(C)C(=O)CF	CN(C)C[N]C(=O)CF + [CH3]	88.9

substituent	molecule	product	bond dissociation enthalpy (kcal/mol)
vinyl	C=CNC(=O)NC#CC	C=C[NH] + CC#CN[C]=O	86.5
H	CC#CNC(N)=O	CC#CN[C]=O + [NH2]	101.7
4-pyridyl	CC#CNC(=O)Nc1ccncc1	CC#CN[C]=O + [NH]c1ccncc1	90.3
cyclobutyl	CC#CNC(=O)NC1CCC1	CC#CN[C]=O + [NH]C1CCC1	99.2
hydroxy	CC#CNC(=O)NO	CC#CN[C]=O + [NH]O	78.5
2-oxopropyl	CC#CNC(=O)NCC(C)=O	CC#CN[C]=O + CC(=O)C[NH]	100.4
nitro	CC#CNC(=O)N[N+](=O)[O-]	CC#CN[C]=O + [NH][N+](=O)[O-]	93.2
trifluoromethoxy	CC#CNC(=O)NOC(F)(F)F	CC#CN[C]=O + [NH]OC(F)(F)F	80.0

Deprotonation enthalpy

substituent	molecule	product	deprotonation enthalpy (kcal/mol)
acetyl	CC(=O)C1CCC1=O	CC(=O)[C-]1CCC1=O	339.1
4-aminophenyl	Nc1ccc(C2CCC2=O)cc1	Nc1ccc([C-]2CCC2=O)cc1	350.4
formyl	O=CC1CCC1=O	O=C[C-]1CCC1=O	336.6
4-cyanophenyl	N#Cc1ccc(C2CCC2=O)cc1	N#Cc1ccc([C-]2CCC2=O)cc1	333.3
trifluoromethyl	O=C1CCC1C(F)(F)F	O=C1CC[C-]1C(F)(F)F	348.0
2-oxopropyl	CC(=O)CC1CCC1=O	CC(=O)C[C-]1CCC1=O	358.4
benzyl	O=C1CCC1Cc1ccccc1	O=C1CC[C-]1Cc1ccccc1	360.5
silyl	O=C1CCC1[SiH3]	O=C1CC[C-]1[SiH3]	353.7